**Tautomeric equilibria, calculated (gas phase, 298.15 K, machine-learned potential, ±1.9 kJ/mol)**

{"tautomer_a": "C#Cc1cc(SC)[nH]n1", "tautomer_b": "C#Cc1cc(SC)n[nH]1", "delta_h_a_to_b_kj_per_mol": -8.7, "delta_g_a_to_b_kj_per_mol": -8.7}
{"tautomer_a": "C#Cc1cc([N+](=O)[O-])[nH]n1", "tautomer_b": "C#Cc1cc([N+](=O)[O-])n[nH]1", "delta_h_a_to_b_kj_per_mol": -3.2, "delta_g_a_to_b_kj_per_mol": -4.1}
{"tautomer_a": "C#Cc1cc([N+](=O)[O-])[nH]n1", "tautomer_b": "C#CC1=CC(=[N+]([O-])O)N=N1", "delta_h_a_to_b_kj_per_mol": 119.4, "delta_g_a_to_b_kj_per_mol": 118.2}
{"tautomer_a": "C#Cc1cc([N+](=O)[O-])[nH]n1", "tautomer_b": "C#CC1=CC([N+](=O)[O-])N=N1", "delta_h_a_to_b_kj_per_mol": 125.9, "delta_g_a_to_b_kj_per_mol": 123.3}
{"tautomer_a": "C#Cc1cc([N+](=O)[O-])n[nH]1", "tautomer_b": "C#Cc1cc([N+](=O)[O-])[nH]n1", "delta_h_a_to_b_kj_per_mol": 3.2, "delta_g_a_to_b_kj_per_mol": 4.1}
{"tautomer_a": "C#Cc1cc([N+](=O)[O-])n[nH]1", "tautomer_b": "C#CC1=CC(=[N+]([O-])O)N=N1", "delta_h_a_to_b_kj_per_mol": 122.6, "delta_g_a_to_b_kj_per_mol": 122.3}
{"tautomer_a": "C#Cc1cc([N+](=O)[O-])n[nH]1", "tautomer_b": "C#CC1=CC([N+](=O)[O-])N=N1", "delta_h_a_to_b_kj_per_mol": 129.1, "delta_g_a_to_b_kj_per_mol": 127.3}
{"tautomer_a": "C=Cc1cc(Br)n[nH]1", "tautomer_b": "C=Cc1cc(Br)[nH]n1", "delta_h_a_to_b_kj_per_mol": 1.1, "delta_g_a_to_b_kj_per_mol": 1.5}
{"tautomer_a": "C=Cc1cc(Br)n[nH]1", "tautomer_b": "CC=C1C=C(Br)N=N1", "delta_h_a_to_b_kj_per_mol": 81.2, "delta_g_a_to_b_kj_per_mol": 80.6}
{"tautomer_a": "C=Cc1cc(C#N)n[nH]1", "tautomer_b": "C=Cc1cc(C#N)[nH]n1", "delta_h_a_to_b_kj_per_mol": 1.5, "delta_g_a_to_b_kj_per_mol": 1.7}
{"tautomer_a": "C=Cc1cc(C#N)n[nH]1", "tautomer_b": "CC=C1C=C(C#N)N=N1", "delta_h_a_to_b_kj_per_mol": 85.8, "delta_g_a_to_b_kj_per_mol": 85.3}
{"tautomer_a": "C=Cc1cc(C(C)(C)C)[nH]n1", "tautomer_b": "C=Cc1cc(C(C)(C)C)n[nH]1", "delta_h_a_to_b_kj_per_mol": 1.7, "delta_g_a_to_b_kj_per_mol": 1.0}
{"tautomer_a": "C=Cc1cc(C(C)(C)C)[nH]n1", "tautomer_b": "CC=C1C=C(C(C)(C)C)N=N1", "delta_h_a_to_b_kj_per_mol": 76.9, "delta_g_a_to_b_kj_per_mol": 75.8}
{"tautomer_a": "C=Cc1cc(C(C)=O)[nH]n1", "tautomer_b": "C=Cc1cc(C(C)=O)n[nH]1", "delta_h_a_to_b_kj_per_mol": 5.2, "delta_g_a_to_b_kj_per_mol": 4.2}
{"tautomer_a": "C=Cc1cc(C(C)=O)[nH]n1", "tautomer_b": "C=CC1=CC(C(=C)O)N=N1", "delta_h_a_to_b_kj_per_mol": 178.2, "delta_g_a_to_b_kj_per_mol": 180.3}
{"tautomer_a": "C=Cc1cc(C(C)=O)[nH]n1", "tautomer_b": "C=Cc1cc(C(=C)O)n[nH]1", "delta_h_a_to_b_kj_per_mol": 48.6, "delta_g_a_to_b_kj_per_mol": 51.2}
{"tautomer_a": "C=Cc1cc(C(C)=O)[nH]n1", "tautomer_b": "C=CC1=CC(=C(C)O)N=N1", "delta_h_a_to_b_kj_per_mol": 93.5, "delta_g_a_to_b_kj_per_mol": 96.1}
{"tautomer_a": "C=Cc1cc(C(C)C)[nH]n1", "tautomer_b": "CC=C1C=C(C(C)C)N=N1", "delta_h_a_to_b_kj_per_mol": 77.0, "delta_g_a_to_b_kj_per_mol": 76.4}
{"tautomer_a": "C=Cc1cc(C(C)C)[nH]n1", "tautomer_b": "C=Cc1cc(C(C)C)n[nH]1", "delta_h_a_to_b_kj_per_mol": 0.2, "delta_g_a_to_b_kj_per_mol": -0.6}